Deprotonation enthalpies of CNC(=O)C(N)NC(C)=O, calculated (isolated molecules, 298.15 K, ±0.5 kcal/mol):

{"ion_formed": "CNC(=O)C(N)[N-]C(C)=O", "atom": "N", "deprotonation_enthalpy_kcal_per_mol": 347.7}
{"ion_formed": "C[N-]C(=O)C(N)NC(C)=O", "atom": "N", "deprotonation_enthalpy_kcal_per_mol": 351.1}
{"ion_formed": "[CH2-]C(=O)NC(N)C(=O)NC", "atom": "C", "deprotonation_enthalpy_kcal_per_mol": 365.6}
{"ion_formed": "CNC(=O)[C-](N)NC(C)=O", "atom": "C", "deprotonation_enthalpy_kcal_per_mol": 370.9}
{"ion_formed": "CNC(=O)C([NH-])NC(C)=O", "atom": "N", "deprotonation_enthalpy_kcal_per_mol": 372.6}